**Molecules in contact (computed, gas phase, best geometry found, against the relaxed molecules far apart, ±0.4 kJ/mol)**

{"pair": "O=[N+]([O-])/C=C/S with C1CO1", "binding_energy_kj_per_mol": 26.8, "closest_contact": "H···O 2.10 Å"}
{"pair": "CC#C[SiH2]C with Oc1ccccc1", "binding_energy_kj_per_mol": 27.4, "closest_contact": "C···H 2.25 Å"}
{"pair": "NC=O with CC(N)=O", "binding_energy_kj_per_mol": 63.0, "closest_contact": "H···O 1.82 Å"}